Calculated enthalpies of homolysis (gas phase, 298.15 K, machine-learned potential, ±2 kJ/mol)

FC(F)C=NCCc1ccccc1:

bond: radicals formed; enthalpy of homolysis (kJ/mol)
C-C: [CH2]N=CC(F)F + [CH2]c1ccccc1; 279
C-N: [N]=CC(F)F + [CH2]Cc1ccccc1; 332
C-H: FC(F)C=N[CH]Cc1ccccc1 + [H]; 361
C-H: FC(F)C=NC[CH]c1ccccc1 + [H]; 378
C-C: F[CH]F + [CH]=NCCc1ccccc1; 388
C-H: F[C](F)C=NCCc1ccccc1 + [H]; 390
C-H: FC(F)[C]=NCCc1ccccc1 + [H]; 419
C-C: [CH2]CN=CC(F)F + [c]1ccccc1; 436
C-F: [F] + F[CH]C=NCCc1ccccc1; 449
C-H: FC(F)C=NCCc1[c]cccc1 + [H]; 470
C-H: FC(F)C=NCCc1c[c]ccc1 + [H]; 471
C-H: FC(F)C=NCCc1cc[c]cc1 + [H]; 473

CCCNC(=O)CCc1ccccc1:

C-C: [CH2]C(=O)NCCC + [CH2]c1ccccc1; 318
C-C: [CH2]C + [CH2]NC(=O)CCc1ccccc1; 349
C-H: CCCNC(=O)C[CH]c1ccccc1 + [H]; 371
C-C: CCCN[C]=O + [CH2]Cc1ccccc1; 376
C-C: [CH3] + [CH2]CNC(=O)CCc1ccccc1; 378
C-H: CC[CH]NC(=O)CCc1ccccc1 + [H]; 390
C-H: CCCNC(=O)[CH]Cc1ccccc1 + [H]; 403
C-N: [CH2]CC + [NH]C(=O)CCc1ccccc1; 408
C-N: CCC[NH] + O=[C]CCc1ccccc1; 410
C-H: C[CH]CNC(=O)CCc1ccccc1 + [H]; 416
C-H: [CH2]CCNC(=O)CCc1ccccc1 + [H]; 425
C-C: [CH2]CC(=O)NCCC + [c]1ccccc1; 439
N-H: CCC[N]C(=O)CCc1ccccc1 + [H]; 449
C-H: CCCNC(=O)CCc1c[c]ccc1 + [H]; 471
C-H: CCCNC(=O)CCc1cc[c]cc1 + [H]; 472
C-H: CCCNC(=O)CCc1[c]cccc1 + [H]; 473

NC(=O)C1C=CCC=C1:

C-C: N[C]=O + [CH]1C=CCC=C1; 262
C-H: NC(=O)[C]1C=CCC=C1 + [H]; 302
C-H: NC(=O)C1C=C[CH]C=C1 + [H]; 317
C-N: [NH2] + O=[C]C1C=CCC=C1; 415
C-H: NC(=O)C1[C]=CCC=C1 + [H]; 460
C-H: NC(=O)C1C=[C]CC=C1 + [H]; 460
N-H: [NH]C(=O)C1C=CCC=C1 + [H]; 472

COC(CS(C)=O)=NCc1ccc(N)cc1:

C-S: [CH2]C(=NCc1ccc(N)cc1)OC + C[S]=O; 202
C-S: COC(C[S]=O)=NCc1ccc(N)cc1 + [CH3]; 232
C-N: COC(=[N])CS(C)=O + [CH2]c1ccc(N)cc1; 290
C-O: [CH3] + CS(=O)CC([O])=NCc1ccc(N)cc1; 302
C-H: COC(CS(C)=O)=N[CH]c1ccc(N)cc1 + [H]; 325
N-H: COC(CS(C)=O)=NCc1ccc([NH])cc1 + [H]; 379
C-C: [CH2]N=C(CS(C)=O)OC + Nc1cc[c]cc1; 389
C-H: COC([CH]S(C)=O)=NCc1ccc(N)cc1 + [H]; 396
C-C: CO[C]=NCc1ccc(N)cc1 + [CH2]S(C)=O; 397
C-O: C[O] + CS(=O)C[C]=NCc1ccc(N)cc1; 404
C-H: [CH2]OC(CS(C)=O)=NCc1ccc(N)cc1 + [H]; 415
C-H: [CH2]S(=O)CC(=NCc1ccc(N)cc1)OC + [H]; 427
C-N: COC(CS(C)=O)=NCc1cc[c]cc1 + [NH2]; 437
C-H: COC(CS(C)=O)=NCc1[c]cc(N)cc1 + [H]; 472
C-H: COC(CS(C)=O)=NCc1c[c]c(N)cc1 + [H]; 473

C1CSC2NCCC2CN1:

C-H: C1CS[C]2NCCC2CN1 + [H]; 360
C-H: [CH]1CC2CNCCSC2N1 + [H]; 372
C-H: [CH]1CSC2NCCC2CN1 + [H]; 376
C-H: [CH]1NCCSC2NCCC12 + [H]; 385
C-H: [CH]1CNCC2CCNC2S1 + [H]; 388
N-H: C1CSC2NCCC2C[N]1 + [H]; 389
C-H: C1CSC2NCC[C]2CN1 + [H]; 390
N-H: C1CC2CNCCSC2[N]1 + [H]; 393
C-H: [CH]1CNC2SCCNCC12 + [H]; 401

CC(C)c1cc(C#N)ccn1:

C-C: [CH3] + C[CH]c1cc(C#N)ccn1; 323
C-H: C[C](C)c1cc(C#N)ccn1 + [H]; 360
C-C: C[CH]C + N#Cc1c[c]ncc1; 415
C-H: [CH2]C(C)c1cc(C#N)ccn1 + [H]; 428
C-H: CC(C)c1cc(C#N)c[c]n1 + [H]; 450
C-H: CC(C)c1[c]c(C#N)ccn1 + [H]; 479
C-H: CC(C)c1cc(C#N)[c]cn1 + [H]; 483
C-C: CC(C)c1c[c]ccn1 + [C]#N; 549